## Reaction enthalpies from bond strengths, computed (gas phase, 298.15 K, bond dissociation enthalpies in kJ/mol, machine-learned potential, ±1.9 kJ/mol)

2-ethynylfuran (C#Cc1ccco1) + water (O) -> OC#Cc1ccco1 + hydrogen ([H][H]); broken C-H in 2-ethynylfuran (C#Cc1ccco1) 524.2, O-H in water (O) 496.4; formed C-O in OC#Cc1ccco1 477.9, H-H in hydrogen ([H][H]) 435.4; ΔH 1020.6 - 913.3 = 107.3 kJ/mol